Calculated deprotonation enthalpies (isolated molecules, 298.15 K, ±2 kJ/mol):

**CCCN=CCC#N**

ion formed      atom  deprotonation enthalpy (kJ/mol)
CCCN=C[CH-]C#N  C     1437

**CCCN=CCC(=O)OC**

ion formed          atom  deprotonation enthalpy (kJ/mol)
CCCN=C[CH-]C(=O)OC  C     1452

**CCCN=CCC(C)=O**

ion formed          atom  deprotonation enthalpy (kJ/mol)
CCCN=C[CH-]C(C)=O   C     1449
[CH2-]C(=O)CC=NCCC  C     1513

**CCCN=CCC=O**

ion formed      atom  deprotonation enthalpy (kJ/mol)
CCCN=C[CH-]C=O  C     1438

**CCCN=CCN**

ion formed    atom  deprotonation enthalpy (kJ/mol)
CCCN=CC[NH-]  N     1630

**CCCN=CCNC(C)=O**

ion formed           atom  deprotonation enthalpy (kJ/mol)
CCCN=CC[N-]C(C)=O    N     1497
[CH2-]C(=O)NCC=NCCC  C     1570

**CCCN=CCOC(C)=O**

ion formed           atom  deprotonation enthalpy (kJ/mol)
[CH2-]C(=O)OCC=NCCC  C     1536

**CCCN=CCS**

ion formed   atom  deprotonation enthalpy (kJ/mol)
CCCN=CC[S-]  S     1454

**CCCN=CCS(C)(=O)=O**

ion formed              atom  deprotonation enthalpy (kJ/mol)
CCCN=C[CH-]S(C)(=O)=O   C     1442
[CH2-]S(=O)(=O)CC=NCCC  C     1520